Computed reaction thermochemistry (gas phase, 298.15 K, ±2 kJ/mol):

| reaction | type | ΔH (kJ/mol) |
| --- | --- | --- |
| NCCC(N)CC(N)=O + water (O) → ammonia (N) + NCCC(N)CC(=O)O | hydrolysis of the C(=O)-N bond | 7.5 |
| NCCC(N)CC(N)=O + methane (C) → CC(N)CC(N)=O + ethylamine (CCN) | exchange of groups with methane | 12.4 |
| NCCC(N)CC(N)=O + methane (C) → CCC(N)=O + NCCCN | exchange of groups with methane | 33.1 |
| NCCC(N)CC(N)=O + chlorine (ClCl) → NCCC(N)(Cl)CC(N)=O + hydrogen chloride (Cl) | chlorination of a saturated carbon | -147.3 |
| NCCC(N)CC(N)=O + chlorine (ClCl) → NCC(Cl)C(N)CC(N)=O + hydrogen chloride (Cl) | chlorination of a saturated carbon | -132.8 |
| NCCC(N)CC1CC1 + chlorine (ClCl) → NC(Cl)CC(N)CC1CC1 + hydrogen chloride (Cl) | chlorination of a saturated carbon | -156.7 |
| NCCC(N)CC1CC1 + methane (C) → CCCN + NCCC1CC1 | exchange of groups with methane | 24.0 |
| NCCC(N)CC1CC1 + chlorine (ClCl) → NCCC(N)(Cl)CC1CC1 + hydrogen chloride (Cl) | chlorination of a saturated carbon | -154.7 |
| NCCC(N)CC1CC1 + methane (C) → CC(N)CC1CC1 + ethylamine (CCN) | exchange of groups with methane | 8.6 |
| NCCC(N)CC1CC1 + hydrogen ([H][H]) → CCCCC(N)CCN | opening of the three-membered ring with hydrogen | -147.5 |
| NCCC(N)CC1CC1 + hydrogen ([H][H]) → CC(C)CC(N)CCN | opening of the three-membered ring with hydrogen | -155.6 |
| NCCC(N)CN + methane (C) → CCCN + NCCN | exchange of groups with methane | 26.9 |
| NCCC(N)CN + chlorine (ClCl) → NCCC(N)(Cl)CN + hydrogen chloride (Cl) | chlorination of a saturated carbon | -152.3 |
| NCCC(N)CN + chlorine (ClCl) → NCC(N)CC(N)Cl + hydrogen chloride (Cl) | chlorination of a saturated carbon | -157.1 |
| NCCC(N)CN + methane (C) → CC(N)CN + ethylamine (CCN) | exchange of groups with methane | 11.6 |
| NCCC(N)CS + chlorine (ClCl) → NCCC(N)C(S)Cl + hydrogen chloride (Cl) | chlorination of a saturated carbon | -120.8 |
| NCCC(N)CS + methane (C) → CCS + NCCCN | exchange of groups with methane | 26.2 |
| NCCC(N)CS + methane (C) → CCCN + NCCS | exchange of groups with methane | 24.3 |
| NCCC(N)CS + chlorine (ClCl) → NCC(Cl)C(N)CS + hydrogen chloride (Cl) | chlorination of a saturated carbon | -130.3 |
| NCCC(N)C[N+](=O)[O-] + methane (C) → CC(N)C[N+](=O)[O-] + ethylamine (CCN) | exchange of groups with methane | 17.0 |
| NCCC(N)C[N+](=O)[O-] + chlorine (ClCl) → NCC(Cl)C(N)C[N+](=O)[O-] + hydrogen chloride (Cl) | chlorination of a saturated carbon | -130.1 |
| NCCC(N)C[N+](=O)[O-] + 3 hydrogen ([H][H]) → NCCC(N)CN + 2 water (O) | reduction of the nitro group with hydrogen | -429.5 |
| NCCC(N)C[N+](=O)[O-] + methane (C) → CCC(N)C[N+](=O)[O-] + methylamine (CN) | exchange of groups with methane | 23.9 |
| NCCC(N)C[N+](=O)[O-] + chlorine (ClCl) → NCCC(N)(Cl)C[N+](=O)[O-] + hydrogen chloride (Cl) | chlorination of a saturated carbon | -146.8 |
| C#CCC(O)CBr + chlorine (ClCl) → C#CCC(O)C(Cl)Br + hydrogen chloride (Cl) | chlorination of a saturated carbon | -104.6 |
| C#CCC(O)CBr + methane (C) → C#CCC(C)O + bromomethane (CBr) | exchange of groups with methane | 15.9 |
| C#CCC(O)CBr → C#CCC=CBr + water (O) | loss of water | 60.9 |
| C#CCC(O)CBr + chlorine (ClCl) → C#CCC(O)(Cl)CBr + hydrogen chloride (Cl) | chlorination of a saturated carbon | -133.0 |
| C#CCC(O)CBr → C#CCC(=C)O + hydrogen bromide (Br) | loss of hydrogen bromide | 57.3 |
| C#CCC(O)CBr → C#CCC(=O)CBr + hydrogen ([H][H]) | loss of hydrogen from the alcohol | 81.9 |
| C#CCC(O)CBr → C#CC=CCBr + water (O) | loss of water | 42.5 |
| C#CCC(O)CBr + ammonia (N) → C#CCC(O)CN + hydrogen bromide (Br) | exchange of bromine for amino | 15.7 |
| C#CCC(O)CC + hydrogen ([H][H]) → C=CCC(O)CC | hydrogenation of the C#C bond to C=C | -166.9 |
| C#CCC(O)CC → C#CC=CCC + water (O) | loss of water | 40.1 |
| C#CCC(O)CC → C#CCC=CC + water (O) | loss of water | 49.2 |
| C#CCC(O)CC + methane (C) → acetylene (C#C) + CCC(O)CC | exchange of groups with methane | 36.0 |
| C#CCC(O)CC + chlorine (ClCl) → C#CCC(O)CCCl + hydrogen chloride (Cl) | chlorination of a saturated carbon | -121.8 |
| C#CCC(O)CC + methane (C) → (2-hydroxyethyl)acetylene (C#CCCO) + propane (CCC) | exchange of groups with methane | 30.1 |
| C#CCC(O)CC + chlorine (ClCl) → C#CCC(O)(Cl)CC + hydrogen chloride (Cl) | chlorination of a saturated carbon | -143.5 |
| C#CCC(O)CC → C#CCC(=O)CC + hydrogen ([H][H]) | loss of hydrogen from the alcohol | 67.4 |
| C#CCC(O)CC(N)=O + methane (C) → propyne (C#CC) + CC(O)CC(N)=O | exchange of groups with methane | 11.4 |
| C#CCC(O)CC(N)=O + hydrogen ([H][H]) → C=CCC(O)CC(N)=O | hydrogenation of the C#C bond to C=C | -165.1 |
| C#CCC(O)CC(N)=O + chlorine (ClCl) → C#CCC(O)C(Cl)C(N)=O + hydrogen chloride (Cl) | chlorination of a saturated carbon | -111.7 |
| C#CCC(O)CC(N)=O + chlorine (ClCl) → C#CCC(O)(Cl)CC(N)=O + hydrogen chloride (Cl) | chlorination of a saturated carbon | -142.3 |
| C#CCC(O)CC(N)=O + methane (C) → acetylene (C#C) + CCC(O)CC(N)=O | exchange of groups with methane | 32.4 |
| C#CCC(O)CC(N)=O → C#CCC(=O)CC(N)=O + hydrogen ([H][H]) | loss of hydrogen from the alcohol | 79.7 |
| C#CCC(O)CC(N)=O → C#CC=CCC(N)=O + water (O) | loss of water | 48.6 |
| C#CCC(O)CC(N)=O → C#CCC=CC(N)=O + water (O) | loss of water | 56.3 |
| C#CCC(O)CCO + hydrogen ([H][H]) → C=CCC(O)CCO | hydrogenation of the C#C bond to C=C | -158.8 |
| C#CCC(O)CCO → C#CC=CCCO + water (O) | loss of water | 45.0 |
| C#CCC(O)CCO → C#CCC(O)C=C + water (O) | loss of water | 48.2 |
| C#CCC(O)CCO + chlorine (ClCl) → C#CCC(O)CC(O)Cl + hydrogen chloride (Cl) | chlorination of a saturated carbon | -147.4 |
| C#CCC(O)CCO → C#CCC(=O)CCO + hydrogen ([H][H]) | loss of hydrogen from the alcohol | 67.6 |
| C#CCC(O)CCO → C#CCC(O)CC=O + hydrogen ([H][H]) | loss of hydrogen from the alcohol | 72.1 |
| C#CCC(O)CCO + methane (C) → C#CCC(O)CC + methanol (CO) | exchange of groups with methane | 30.4 |
| C#CCC(O)CCO + chlorine (ClCl) → C#CC(Cl)C(O)CCO + hydrogen chloride (Cl) | chlorination of a saturated carbon | -110.4 |
| C#CCC(O)CF + hydrogen ([H][H]) → C=CCC(O)CF | hydrogenation of the C#C bond to C=C | -167.3 |
| C#CCC(O)CF → C#CC=CCF + water (O) | loss of water | 44.2 |
| C#CCC(O)CF + chlorine (ClCl) → C#CCC(O)C(F)Cl + hydrogen chloride (Cl) | chlorination of a saturated carbon | -125.5 |
| C#CCC(O)CF + methane (C) → (2-hydroxyethyl)acetylene (C#CCCO) + CCF | exchange of groups with methane | 22.9 |
| C#CCC(O)CF → C#CCC=CF + water (O) | loss of water | 52.3 |
| C#CCC(O)CF + chlorine (ClCl) → C#CC(Cl)C(O)CF + hydrogen chloride (Cl) | chlorination of a saturated carbon | -105.6 |
| C#CCC(O)CF → C#CCC(=O)CF + hydrogen ([H][H]) | loss of hydrogen from the alcohol | 83.9 |
| C#CCC(O)CF + methane (C) → ethylacetylene (C#CCC) + OCCF | exchange of groups with methane | 27.2 |
| C#CCC(O)CN=[N+]=[N-] → C#CCC=CN=[N+]=[N-] + water (O) | loss of water | 40.9 |
| C#CCC(O)CN=[N+]=[N-] + hydrogen ([H][H]) → C#CCC(O)CN + nitrogen (N#N) | reduction of the azide with hydrogen | -325.6 |
| C#CCC(O)CN=[N+]=[N-] + hydrogen ([H][H]) → C=CCC(O)CN=[N+]=[N-] | hydrogenation of the C#C bond to C=C | -167.5 |
| C#CCC(O)CN=[N+]=[N-] + methane (C) → C#CCC(C)O + methyl azide (CN=[N+]=[N-]) | exchange of groups with methane | 17.6 |
| C#CCC(O)CN=[N+]=[N-] + chlorine (ClCl) → C#CC(Cl)C(O)CN=[N+]=[N-] + hydrogen chloride (Cl) | chlorination of a saturated carbon | -110.5 |
| C#CCC(O)CN=[N+]=[N-] → C#CC=CCN=[N+]=[N-] + water (O) | loss of water | 43.3 |
| C#CCC(O)CN=[N+]=[N-] → C#CCC(=O)CN=[N+]=[N-] + hydrogen ([H][H]) | loss of hydrogen from the alcohol | 79.1 |
| C#CCC(O)CN=[N+]=[N-] + methane (C) → ethylacetylene (C#CCC) + [N-]=[N+]=NCCO | exchange of groups with methane | 29.2 |
| C#CCC(O)CON=O → C#CCC(=O)CON=O + hydrogen ([H][H]) | loss of hydrogen from the alcohol | 81.1 |
| C#CCC(O)CON=O + hydrogen ([H][H]) → C=CCC(O)CON=O | hydrogenation of the C#C bond to C=C | -166.7 |
| C#CCC(O)CON=O + chlorine (ClCl) → C#CC(Cl)C(O)CON=O + hydrogen chloride (Cl) | chlorination of a saturated carbon | -106.3 |
| C#CCC(O)CON=O + methane (C) → (2-hydroxyethyl)acetylene (C#CCCO) + CCON=O | exchange of groups with methane | 23.9 |
| C#CCC(O)CON=O + water (O) → C#CCC(O)CO + O=NO | hydrolysis of the nitrite | 16.1 |
| C#CCC(O)CON=O + methane (C) → acetylene (C#C) + CCC(O)CON=O | exchange of groups with methane | 28.6 |
| C#CCC(O)CON=O → C#CCC=CON=O + water (O) | loss of water | 46.7 |
| C#CCC(O)CON=O → C#CC=CCON=O + water (O) | loss of water | 43.7 |